Tautomers, calculated (gas phase, 298.15 K, from a machine-learned potential, ±1.9 kJ/mol):

tautomer A: tautomer B | ΔH (A to B) (kJ/mol) | ΔG (A to B) (kJ/mol) | B at equilibrium (%)
CC(=O)ON1CCC(Cl)C1: C=C(O)ON1CCC(Cl)C1 | 91.9 | 95.3 | <1